**Conformers, computed (gas phase, atoms numbered as in the SMILES, hydrogens last, ±0.1 kcal/mol)**

c1ccc2c(OCc3nnon3)[nH]cc2c1:

conformer	shape	relative energy (kcal/mol)
1	C4-C5-O6-C7 107°; C5-O6-C7-C8 102°; O6-C7-C8-N9 -51°; hydrogen bond N13-H···N9 2.26 Å	0.00
2	C4-C5-O6-C7 -86°; C5-O6-C7-C8 -82°; O6-C7-C8-N9 -178°	0.03
3	C4-C5-O6-C7 76°; C5-O6-C7-C8 63°; O6-C7-C8-N9 41°	0.17

CS(=O)(=O)CCOc1nccnc1N:

conformer	shape	relative energy (kcal/mol)
1	C1-S2-C5-C6 -79°; S2-C5-C6-O7 64°; C5-C6-O7-C8 76°; C6-O7-C8-N9 2°; N12-C13-N14-H24 18°	0.00
2	C1-S2-C5-C6 -74°; S2-C5-C6-O7 74°; C5-C6-O7-C8 -175°; C6-O7-C8-N9 -2°; N12-C13-N14-H24 -18°	1.15
3	C1-S2-C5-C6 77°; S2-C5-C6-O7 -167°; C5-C6-O7-C8 79°; C6-O7-C8-N9 1°; N12-C13-N14-H24 161°	1.29
4	C1-S2-C5-C6 71°; S2-C5-C6-O7 -76°; C5-C6-O7-C8 -179°; C6-O7-C8-N9 0°; N12-C13-N14-H24 -18°	1.70
5	C1-S2-C5-C6 178°; S2-C5-C6-O7 171°; C5-C6-O7-C8 78°; C6-O7-C8-N9 -1°; N12-C13-N14-H24 160°	2.12

F/C=C/OCc1ccncc1:

conformer	shape	relative energy (kcal/mol)
1	C2-C3-O4-C5 0°; C3-O4-C5-C6 179°; O4-C5-C6-C7 -4°	0.00
2	C2-C3-O4-C5 -4°; C3-O4-C5-C6 74°; O4-C5-C6-C7 32°	0.12
3	C2-C3-O4-C5 -144°; C3-O4-C5-C6 -70°; O4-C5-C6-C7 150°	1.13
4	C2-C3-O4-C5 155°; C3-O4-C5-C6 -71°; O4-C5-C6-C7 -24°	1.13

F/C=C\OCc1ccncc1:

conformer	shape	relative energy (kcal/mol)
1	C2-C3-O4-C5 -154°; C3-O4-C5-C6 70°; O4-C5-C6-C7 24°	0.00
2	C2-C3-O4-C5 -167°; C3-O4-C5-C6 72°; O4-C5-C6-C7 20°	0.05
3	C2-C3-O4-C5 -172°; C3-O4-C5-C6 73°; O4-C5-C6-C7 17°	0.12
4	C2-C3-O4-C5 18°; C3-O4-C5-C6 66°; O4-C5-C6-C7 -138°	0.19
5	C2-C3-O4-C5 -5°; C3-O4-C5-C6 -176°; O4-C5-C6-C7 4°	0.21

C=CC(C=C)N/C=C/c1ccc(F)cc1:

conformer	shape	relative energy (kcal/mol)
1	C1-C2-C3-C4 114°; C2-C3-C4-C5 113°; C2-C3-N6-C7 158°; C3-N6-C7-C8 17°; C7-C8-C9-C10 15°	0.00
2	C1-C2-C3-C4 -15°; C2-C3-C4-C5 118°; C2-C3-N6-C7 160°; C3-N6-C7-C8 -3°; C7-C8-C9-C10 -157°	0.06
3	C1-C2-C3-C4 119°; C2-C3-C4-C5 -122°; C2-C3-N6-C7 64°; C3-N6-C7-C8 146°; C7-C8-C9-C10 -16°	0.53
4	C1-C2-C3-C4 114°; C2-C3-C4-C5 106°; C2-C3-N6-C7 63°; C3-N6-C7-C8 145°; C7-C8-C9-C10 162°	0.66
5	C1-C2-C3-C4 -107°; C2-C3-C4-C5 122°; C2-C3-N6-C7 -80°; C3-N6-C7-C8 15°; C7-C8-C9-C10 -165°	0.69

O=C(Cc1ccco1)/N=C/[C@@H]1CO1:

conformer	shape	relative energy (kcal/mol)
1	O1-C2-C3-C4 136°; C2-C3-C4-C5 120°; O1-C2-N9-C10 -70°; N9-C10-C11-C12 -146°	0.00
2	O1-C2-C3-C4 -122°; C2-C3-C4-C5 81°; O1-C2-N9-C10 87°; N9-C10-C11-C12 -140°	0.60
3	O1-C2-C3-C4 115°; C2-C3-C4-C5 -83°; O1-C2-N9-C10 -88°; N9-C10-C11-C12 -148°	0.61